Computed conformers of C=C[C@H]1C[C@H]1/C=C/CC (gas phase, atoms numbered as in the SMILES, hydrogens last, ±0.1 kcal/mol)

| conformer | shape | energy above the lowest (kcal/mol) |
| --- | --- | --- |
| 1 | C1-C2-C3-C4 149°; C4-C5-C6-C7 -150°; C6-C7-C8-C9 -121° | 0.00 |
| 2 | C1-C2-C3-C4 145°; C4-C5-C6-C7 -24°; C6-C7-C8-C9 -118° | 0.15 |
| 3 | C1-C2-C3-C4 145°; C4-C5-C6-C7 -26°; C6-C7-C8-C9 0° | 0.40 |
| 4 | C1-C2-C3-C4 18°; C4-C5-C6-C7 -144°; C6-C7-C8-C9 -119° | 0.42 |
| 5 | C1-C2-C3-C4 12°; C4-C5-C6-C7 -16°; C6-C7-C8-C9 121° | 1.54 |